# Computed acidities of C=CC1CCN(S(C)(=O)=O)C(=O)C1 (isolated molecules, 298.15 K, ±0.02 eV)

{"ion_formed": "C=CC1[CH-]C(=O)N(S(C)(=O)=O)CC1", "atom": "C", "deprotonation_enthalpy_ev": 15.305}
{"ion_formed": "C=CC1CCN(S([CH2-])(=O)=O)C(=O)C1", "atom": "C", "deprotonation_enthalpy_ev": 15.603}